Conformers (calculated, isolated molecules, atoms numbered as in the SMILES, hydrogens last, ±0.1 kcal/mol)

c1ncnc(CC[C@@H]2CCC[C@H]3SCCC[C@@H]23)n1:

conformer: shape | relative energy (kcal/mol)
- 1: N4-C5-C6-C7 119°; C5-C6-C7-C8 -55°; C6-C7-C8-C9 -58°; C7 on C8 equatorial; S13 on C12 axial; C16 on C17 equatorial; C11 on C12 equatorial; C8 on C17 axial | 0.00
- 2: N4-C5-C6-C7 97°; C5-C6-C7-C8 177°; C6-C7-C8-C9 68°; C7 on C8 equatorial; S13 on C12 axial; C16 on C17 equatorial; C11 on C12 equatorial; C8 on C17 axial | 0.67
- 3: N4-C5-C6-C7 92°; C5-C6-C7-C8 -173°; C6-C7-C8-C9 -56°; C7 on C8 equatorial; S13 on C12 axial; C16 on C17 equatorial; C11 on C12 equatorial; C8 on C17 axial | 0.99
- 4: N4-C5-C6-C7 63°; C5-C6-C7-C8 60°; C6-C7-C8-C9 -141°; C7 on C8 equatorial; S13 on C12 axial; C16 on C17 equatorial; C11 on C12 equatorial; C8 on C17 axial | 1.30
- 5: N4-C5-C6-C7 72°; C5-C6-C7-C8 55°; C6-C7-C8-C9 -176°; C7 on C8 axial; S13 on C12 equatorial; C16 on C17 axial; C11 on C12 axial; C8 on C17 equatorial | 1.39

c1ncnc(CC[C@@H]2CCC[C@H]3SCCC[C@H]23)n1:

- 1: N4-C5-C6-C7 -82°; C5-C6-C7-C8 -179°; C6-C7-C8-C9 -66° | 0.00
- 2: N4-C5-C6-C7 71°; C5-C6-C7-C8 59°; C6-C7-C8-C9 -171° | 0.87
- 3: N4-C5-C6-C7 -69°; C5-C6-C7-C8 -57°; C6-C7-C8-C9 -62° | 0.98
- 4: N4-C5-C6-C7 60°; C5-C6-C7-C8 57°; C6-C7-C8-C9 -154° | 1.14
- 5: N4-C5-C6-C7 -80°; C5-C6-C7-C8 -176°; C6-C7-C8-C9 -65° | 1.49

C=CCCC(=O)/C=C\CO:

- 1: C1-C2-C3-C4 117°; C2-C3-C4-C5 70°; C3-C4-C5-O6 8°; C4-C5-C7-C8 164°; C7-C8-C9-O10 68°; hydrogen bond O10-H···O6 1.95 Å | 0.00
- 2: C1-C2-C3-C4 -118°; C2-C3-C4-C5 -176°; C3-C4-C5-O6 2°; C4-C5-C7-C8 163°; C7-C8-C9-O10 68°; hydrogen bond O10-H···O6 1.95 Å | 0.08
- 3: C1-C2-C3-C4 1°; C2-C3-C4-C5 -180°; C3-C4-C5-O6 2°; C4-C5-C7-C8 163°; C7-C8-C9-O10 68°; hydrogen bond O10-H···O6 1.95 Å | 0.22
- 4: C1-C2-C3-C4 118°; C2-C3-C4-C5 -59°; C3-C4-C5-O6 115°; C4-C5-C7-C8 153°; C7-C8-C9-O10 74°; hydrogen bond O10-H···O6 1.98 Å | 0.43
- 5: C1-C2-C3-C4 0°; C2-C3-C4-C5 73°; C3-C4-C5-O6 26°; C4-C5-C7-C8 -159°; C7-C8-C9-O10 -70°; hydrogen bond O10-H···O6 1.96 Å | 0.76

C(=N/[C@@H]1CCc2ccsc2O1)/c1ccccc1:

- 1: C1-N2-C3-C4 -148°; N2-C1-C12-C13 144° | 0.00
- 2: C1-N2-C3-C4 133°; N2-C1-C12-C13 50° | 0.32
- 3: C1-N2-C3-C4 -147°; N2-C1-C12-C13 143° | 0.41
- 4: C1-N2-C3-C4 -104°; N2-C1-C12-C13 121° | 1.72